**Bonds broken and formed (computed, isolated molecules, 298.15 K, bond dissociation enthalpies in kJ/mol, from a machine-learned potential, ±3 kJ/mol)**

C=CCC(=O)Nc1cccc(C(=O)O)c1 + N -> NCC(=O)Nc1cccc(C(=O)O)c1 + C=C; broken C-C in C=CCC(=O)Nc1cccc(C(=O)O)c1 406.9, N-H in N 448.6; formed C-N in NCC(=O)Nc1cccc(C(=O)O)c1 354.3, C-H in C=C 462.1; ΔH 855.5 - 816.4 = 39.1 kJ/mol